## Calculated effects of one substituent (gas phase, 298.15 K, machine-learned potential, ±0.5 kcal/mol)

### Bond dissociation enthalpy

substituent: molecule, product, bond dissociation enthalpy (kcal/mol)
- carbamoyl: NC(=O)CNC(=O)NCBr, [NH]CC(N)=O + O=[C]NCBr, 95.8
- nitro: O=C(NCBr)NC[N+](=O)[O-], O=[C]NCBr + [NH]C[N+](=O)[O-], 96.2
- ethynyl: C#CCNC(=O)NCBr, C#CC[NH] + O=[C]NCBr, 96.4
- carboxy: O=C(O)CNC(=O)NCBr, [NH]CC(=O)O + O=[C]NCBr, 96.4
- bromo: O=C(NCBr)NCBr, O=[C]NCBr + [NH]CBr, 96.7
- methyl: CCNC(=O)NCBr, CC[NH] + O=[C]NCBr, 96.8
- mercapto: O=C(NCS)NCBr, O=[C]NCBr + [NH]CS, 96.8
- vinyl: C=CCNC(=O)NCBr, C=CC[NH] + O=[C]NCBr, 97.0
- trifluoromethyl: O=C(NCBr)NCC(F)(F)F, O=[C]NCBr + [NH]CC(F)(F)F, 97.0
- ethyl: CCCNC(=O)NCBr, CCC[NH] + O=[C]NCBr, 97.0
- cyclopropyl: O=C(NCBr)NCC1CC1, O=[C]NCBr + [NH]CC1CC1, 97.1
- methoxycarbonyl: COC(=O)CNC(=O)NCBr, COC(=O)C[NH] + O=[C]NCBr, 97.1
- phenyl: O=C(NCBr)NCc1ccccc1, O=[C]NCBr + [NH]Cc1ccccc1, 97.2
- isopropyl: CC(C)CNC(=O)NCBr, CC(C)C[NH] + O=[C]NCBr, 97.2
- methylthio: CSCNC(=O)NCBr, CSC[NH] + O=[C]NCBr, 97.2
- amino: NCNC(=O)NCBr, [NH]CN + O=[C]NCBr, 97.4
- acetyl: CC(=O)CNC(=O)NCBr, CC(=O)C[NH] + O=[C]NCBr, 97.9
- benzyl: O=C(NCBr)NCCc1ccccc1, O=[C]NCBr + [NH]CCc1ccccc1, 98.5
- dimethylamino: CN(C)CNC(=O)NCBr, CN(C)C[NH] + O=[C]NCBr, 99.4
- acetoxy: CC(=O)OCNC(=O)NCBr, CC(=O)OC[NH] + O=[C]NCBr, 99.4

- ethynyl: C#CC(=C=O)CCO, C#C[C]=C=O + [CH2]CO, 82.9
- methyl: CC(=C=O)CCO, C[C]=C=O + [CH2]CO, 90.1
- bromo: O=C=C(Br)CCO, O=C=[C]Br + [CH2]CO, 91.7
- fluoromethyl: O=C=C(CF)CCO, O=C=[C]CF + [CH2]CO, 93.2
- H: O=C=CCCO, [CH]=C=O + [CH2]CO, 93.3
- carbamoyl: NC(=O)C(=C=O)CCO, NC(=O)[C]=C=O + [CH2]CO, 96.8

### Oxime formation with NO

substituent: molecule, product, reaction enthalpy (kcal/mol)
- 4-chlorophenyl: CP(C)CC(=O)Cc1ccc(Cl)cc1, CP(C)CC(Cc1ccc(Cl)cc1)=NO + O, -11.6
- methylthio: CSCC(=O)CP(C)C, CSCC(CP(C)C)=NO + O, -11.4
- methoxycarbonyl: COC(=O)CC(=O)CP(C)C, COC(=O)CC(CP(C)C)=NO + O, -11.3
- 2-furyl: CP(C)CC(=O)Cc1ccco1, CP(C)CC(Cc1ccco1)=NO + O, -10.9
- H: CC(=O)CP(C)C, CC(CP(C)C)=NO + O, -10.8
- hydroxymethyl: CP(C)CC(=O)CCO, CP(C)CC(CCO)=NO + O, -10.1